# Bond dissociation enthalpies (calculated, gas phase, 298.15 K, ±1.8 kJ/mol)

## C=CSC(O)C=C

bond	radicals formed	bond dissociation enthalpy (kJ/mol)
C-S	C=C[S] + C=C[CH]O	210.5
C-O	C=C[CH]SC=C + [OH] (hydroxyl radical)	327.3
C-H	C=CS[C](O)C=C + [H] (hydrogen atom)	335.6
C-S	[CH]=C (vinyl radical) + C=CC(O)[S]	360.7
C-C	C=CS[CH]O + [CH]=C (vinyl radical)	394.2
O-H	C=CSC([O])C=C + [H] (hydrogen atom)	429.7
C-H	C=[C]SC(O)C=C + [H] (hydrogen atom)	439.1
C-H	C=[C]C(O)SC=C + [H] (hydrogen atom)	460.2
C-H	[CH]=CSC(O)C=C + [H] (hydrogen atom)	464.8
C-H	[CH]=CC(O)SC=C + [H] (hydrogen atom)	468.7

## C=CSC([SiH3])C=C

bond	radicals formed	bond dissociation enthalpy (kJ/mol)
C-S	C=C[S] + C=C[CH][SiH3]	219.0
C-Si	C=C[CH]SC=C + [SiH3]	282.3
C-H	C=CS[C]([SiH3])C=C + [H] (hydrogen atom)	333.9
C-S	[CH]=C (vinyl radical) + C=CC([SiH3])[S]	347.9
C-C	C=CS[CH][SiH3] + [CH]=C (vinyl radical)	371.8
Si-H	C=CSC([SiH2])C=C + [H] (hydrogen atom)	386.1
C-H	C=[C]SC([SiH3])C=C + [H] (hydrogen atom)	433.9
C-H	C=[C]C([SiH3])SC=C + [H] (hydrogen atom)	448.4
C-H	[CH]=CSC([SiH3])C=C + [H] (hydrogen atom)	463.8
C-H	[CH]=CC([SiH3])SC=C + [H] (hydrogen atom)	467.3